Computed bond dissociation enthalpies of COCCC(C)S (isolated molecules, 298.15 K, machine-learned potential, ±0.4 kcal/mol):

| bond | radicals formed | bond dissociation enthalpy (kcal/mol) |
| --- | --- | --- |
| C-H | [CH2]C(S)CCOC + [H] | 101.7 |
| C-H | COC[CH]C(C)S + [H] | 98.9 |
| C-H | [CH2]OCCC(C)S + [H] | 96.6 |
| C-H | CO[CH]CC(C)S + [H] | 94.6 |
| C-H | COCC[C](C)S + [H] | 92.9 |
| S-H | COCCC(C)[S] + [H] | 86.9 |
| C-O | C[O] + [CH2]CC(C)S | 86.0 |
| C-C | [CH2]OC + [CH2]C(C)S | 85.8 |
| C-C | [CH2]COC + C[CH]S | 84.2 |
| C-C | COCC[CH]S + [CH3] | 84.1 |
| C-O | [CH3] + CC(S)CC[O] | 83.2 |
| C-S | C[CH]CCOC + [SH] | 74.2 |